Calculated conformers (gas phase, atoms numbered as in the SMILES, hydrogens last, machine-learned potential, ±0.004 eV):

CS(=O)(=O)CO[C@H](N)ONc1nsc(Cl)n1

conformer,shape,ΔE (eV)
1,C1-S2-C5-O6 -52°; S2-C5-O6-C7 -118°; C5-O6-C7-N8 -173°; O6-C7-N8-H23 -54°; O6-C7-O9-N10 69°; hydrogen bond N10-H···O4 2.01 Å,0.000
2,C1-S2-C5-O6 -62°; S2-C5-O6-C7 -87°; C5-O6-C7-N8 -71°; O6-C7-N8-H23 -71°; O6-C7-O9-N10 -56°,0.062
3,C1-S2-C5-O6 56°; S2-C5-O6-C7 86°; C5-O6-C7-N8 -166°; O6-C7-N8-H23 -60°; O6-C7-O9-N10 68°,0.075
4,C1-S2-C5-O6 96°; S2-C5-O6-C7 -82°; C5-O6-C7-N8 -162°; O6-C7-N8-H23 -167°; O6-C7-O9-N10 67°; hydrogen bond N10-H···O4 2.05 Å,0.078
5,C1-S2-C5-O6 -99°; S2-C5-O6-C7 82°; C5-O6-C7-N8 49°; O6-C7-N8-H23 -172°; O6-C7-O9-N10 -73°; hydrogen bond N10-H···O4 2.01 Å,0.081

CS(=O)(=O)CO[C@H]1C[C@@](Cc2cccnn2)(Oc2cccnc2)O1

conformer,shape,ΔE (eV)
1,C1-S2-C5-O6 -54°; S2-C5-O6-C7 -118°; C5-O6-C7-C8 -52°; C8-C9-C10-C11 -50°; C9-C10-C11-C12 -87°,0.000
2,C1-S2-C5-O6 40°; S2-C5-O6-C7 94°; C5-O6-C7-C8 -179°; C8-C9-C10-C11 -54°; C9-C10-C11-C12 -88°,0.015
3,C1-S2-C5-O6 57°; S2-C5-O6-C7 112°; C5-O6-C7-C8 -53°; C8-C9-C10-C11 -43°; C9-C10-C11-C12 -87°,0.046
4,C1-S2-C5-O6 -59°; S2-C5-O6-C7 -160°; C5-O6-C7-C8 -170°; C8-C9-C10-C11 -157°; C9-C10-C11-C12 -71°,0.069
5,C1-S2-C5-O6 -163°; S2-C5-O6-C7 -67°; C5-O6-C7-C8 -162°; C8-C9-C10-C11 -46°; C9-C10-C11-C12 -77°,0.157

CS(=O)(=O)COCc1ccccc1OC(F)(F)F

conformer,shape,ΔE (eV)
1,C1-S2-C5-O6 57°; S2-C5-O6-C7 78°; C5-O6-C7-C8 54°; O6-C7-C8-C9 -106°; C12-C13-O14-C15 -78°,0.000
2,C1-S2-C5-O6 -60°; S2-C5-O6-C7 -86°; C5-O6-C7-C8 -171°; O6-C7-C8-C9 -108°; C12-C13-O14-C15 63°,0.035
3,C1-S2-C5-O6 51°; S2-C5-O6-C7 79°; C5-O6-C7-C8 -127°; O6-C7-C8-C9 114°; C12-C13-O14-C15 -64°,0.044
4,C1-S2-C5-O6 -58°; S2-C5-O6-C7 -87°; C5-O6-C7-C8 180°; O6-C7-C8-C9 3°; C12-C13-O14-C15 77°,0.049
5,C1-S2-C5-O6 58°; S2-C5-O6-C7 85°; C5-O6-C7-C8 173°; O6-C7-C8-C9 -15°; C12-C13-O14-C15 -81°,0.052